Vibrations of C=C[C@H]1C[C@@](C(=O)Nc2cncc(CCl)c2)(S(N)(=O)=O)S[C@H]1C#N, C14H15ClN4O3S2 (calculated, isolated molecules, harmonic):

Frequencies (harmonic, cm-1): 13, 20, 28, 45, 58, 72, 76, 84, 97, 106, 127, 132, 159, 163, 183, 204, 218, 252, 261, 277, 286, 291, 305, 319, 353, 379, 383, 402, 408, 452, 464, 485, 507, 526, 537, 556, 574, 605, 608, 639, 681, 708, 717, 730, 747, 765, 768, 802, 838, 891, 903, 918, 921, 950, 951, 953, 958, 968, 1003, 1012, 1017, 1037, 1041, 1047, 1072, 1104, 1149, 1167, 1172, 1188, 1192, 1200, 1250, 1261, 1280, 1299, 1305, 1310, 1330, 1341, 1350, 1353, 1394, 1402, 1460, 1463, 1475, 1495, 1502, 1575, 1601, 1639, 1652, 1695, 1747, 2285, 3055, 3076, 3097, 3100, 3148, 3149, 3151, 3160, 3161, 3170, 3239, 3248, 3511, 3579, 3712
Zero-point energy: 180.5 kcal/mol
Entropy at 298.15 K (vibrations below 60 cm^-1 counted as 60): 689.3 J/(mol K)
Rotational constants (GHz): 0.357, 0.102, 0.091